Computed positions (Å) and forces (eV/Å, ±0.009), distorted molecules. Atoms in the order of the SMILES, hydrogens last

# C=C(/C=C\C(C)=O)[C@@H]1CO1

Energy above the relaxed shape: 0.636 eV

atom,x (Å),y (Å),z (Å),Fx (eV/Å),Fy (eV/Å),Fz (eV/Å)
C1,-2.424,1.093,1.086,0.187,0.206,-0.041
C2,-1.366,0.660,0.380,0.775,0.457,-1.425
C3,-1.253,-0.775,0.130,-0.041,-0.063,0.050
C4,-0.294,-1.534,-0.437,-0.018,0.033,0.006
C5,0.983,-1.134,-1.079,-0.006,-0.040,0.015
C6,2.111,-2.122,-0.916,0.002,0.018,-0.005
O7,1.124,-0.115,-1.725,-0.006,0.023,-0.014
C8,-0.330,1.647,-0.215,-1.567,-0.039,10.465
C9,0.725,2.087,0.800,-1.002,-0.060,-1.532
O10,-0.405,2.927,0.537,0.455,-0.712,-1.064
H11,-2.542,2.142,1.312,-0.029,-0.013,-0.055
H12,-3.169,0.397,1.448,0.089,-0.034,0.079
H13,-2.090,-1.330,0.538,-0.003,-0.039,0.025
H14,-0.441,-2.606,-0.386,0.006,-0.018,0.004
H15,3.013,-1.728,-1.374,-0.008,-0.005,0.006
H16,1.841,-3.065,-1.392,-0.003,-0.008,0.001
H17,2.282,-2.330,0.140,0.001,0.003,-0.010
H18,-0.163,1.670,-1.149,1.191,0.394,-6.500
H19,1.658,2.426,0.371,0.096,0.171,0.131
H20,0.765,1.693,1.808,-0.118,-0.274,-0.135

# C#C[C@@H](Cl)CCc1ccc([N+](=O)[O-])cc1

Energy above the relaxed shape: 1.513 eV

atom,x (Å),y (Å),z (Å),Fx (eV/Å),Fy (eV/Å),Fz (eV/Å)
C1,4.315,1.790,0.079,2.359,0.349,-0.421
C2,3.194,1.535,0.438,0.376,0.349,-0.778
C3,1.800,1.309,0.686,0.404,-1.619,2.205
Cl4,1.605,1.716,2.505,-0.195,-0.284,-0.532
C5,0.860,2.136,-0.100,-0.181,1.600,-0.844
C6,-0.615,1.858,0.215,2.288,-3.417,-1.282
C7,-0.958,0.367,-0.076,-0.039,1.139,5.245
C8,-1.152,-0.446,1.091,-0.145,-2.112,0.466
C9,-1.445,-1.874,0.936,1.325,5.644,-4.853
C10,-1.498,-2.297,-0.416,-0.422,0.350,0.743
N11,-1.809,-3.701,-0.596,-0.550,-1.173,1.042
O12,-2.032,-4.403,0.379,0.201,0.487,1.399
O13,-1.894,-4.183,-1.686,0.271,0.256,-2.793
C14,-1.396,-1.469,-1.565,0.184,-0.840,4.760
C15,-1.121,-0.164,-1.292,0.385,1.683,-4.309
H16,5.397,1.991,-0.182,-2.173,-0.400,0.515
H17,1.619,0.190,0.638,-0.172,1.394,-0.006
H18,1.113,1.875,-1.139,-0.359,0.272,0.040
H19,1.093,3.249,0.039,-0.217,-1.564,-0.137
H20,-0.786,2.082,1.207,-0.544,0.364,2.034
H21,-1.218,2.398,-0.391,-1.756,2.076,-1.809
H22,-1.044,-0.101,2.183,-0.111,-0.084,-2.076
H23,-1.490,-2.479,1.716,-0.437,-2.655,3.067
H24,-1.502,-1.904,-2.468,-0.298,-1.017,-2.858
H25,-0.991,0.522,-2.190,-0.191,-0.800,1.183

# NC(=O)/C(O)=C\C(=O)Cc1ccc(N)cc1

Energy above the relaxed shape: 0.411 eV

atom,x (Å),y (Å),z (Å),Fx (eV/Å),Fy (eV/Å),Fz (eV/Å)
N1,-3.534,0.059,-2.239,-0.107,2.068,-0.640
C2,-2.893,1.212,-2.485,-0.481,-0.268,-0.297
O3,-3.399,2.244,-2.937,-0.007,-0.407,0.206
C4,-1.425,1.274,-2.233,2.455,0.082,0.801
O5,-0.929,2.513,-2.480,-1.940,-0.173,-0.677
C6,-0.499,0.357,-1.762,-1.968,1.061,-0.927
C7,-0.685,-1.013,-1.388,0.998,-0.761,0.954
O8,-1.719,-1.660,-1.345,-0.666,-0.130,-0.210
C9,0.600,-1.682,-0.882,-0.195,0.103,-0.457
C10,1.064,-1.057,0.423,1.025,-0.016,-1.093
C11,0.253,-1.101,1.552,-1.449,-1.373,-1.754
C12,0.646,-0.585,2.718,1.308,1.738,2.221
C13,1.897,0.114,2.851,-1.617,-1.756,-1.341
N14,2.301,0.598,4.056,1.657,1.292,0.393
C15,2.706,0.127,1.728,1.137,0.469,-0.437
C16,2.331,-0.436,0.502,-1.883,-0.368,1.017
H17,-4.510,0.061,-2.408,-0.662,-0.119,-0.094
H18,-3.047,-0.717,-1.873,0.741,-1.223,0.550
H19,-1.748,2.985,-2.858,1.140,-0.492,0.591
H20,0.498,0.714,-1.677,0.604,0.373,0.039
H21,1.363,-1.547,-1.662,-0.029,-0.060,0.278
H22,0.367,-2.751,-0.813,0.166,0.236,0.214
H23,-0.740,-1.602,1.480,0.864,0.417,0.044
H24,-0.015,-0.649,3.569,0.016,0.028,0.191
H25,3.035,1.333,3.980,-1.070,-0.937,0.307
H26,1.555,0.842,4.669,-0.224,0.248,0.373
H27,3.691,0.593,1.815,-0.262,-0.057,-0.075
H28,2.935,-0.378,-0.378,0.446,0.027,-0.178

# C=CC[C@@H]1CCC(=O)N1

Energy above the relaxed shape: 0.270 eV

atom,x (Å),y (Å),z (Å),Fx (eV/Å),Fy (eV/Å),Fz (eV/Å)
C1,2.220,-2.232,0.092,-0.642,-0.108,-0.277
C2,0.942,-2.079,0.451,0.996,-0.627,1.027
C3,-0.065,-1.379,-0.321,-0.315,1.460,-1.565
C4,-0.504,-0.070,0.337,-1.189,0.798,-1.110
C5,-1.616,0.747,-0.514,2.059,-1.107,0.788
C6,-1.314,2.190,-0.175,0.359,-0.052,0.737
C7,0.202,2.210,0.186,-2.084,-1.785,-0.308
O8,0.878,3.175,0.314,1.277,1.409,0.169
N9,0.564,0.896,0.369,-1.308,0.605,-0.436
H10,2.930,-2.748,0.702,0.241,-0.131,0.284
H11,2.530,-1.929,-0.895,0.176,0.190,-0.081
H12,0.606,-2.440,1.422,0.182,-0.016,-0.022
H13,0.316,-1.123,-1.336,-0.101,-0.130,0.581
H14,-0.936,-1.979,-0.484,-0.648,-0.497,0.061
H15,-0.924,-0.275,1.327,0.160,0.015,0.124
H16,-1.401,0.529,-1.557,-0.117,0.081,-0.138
H17,-2.583,0.383,-0.256,-0.800,-0.070,0.109
H18,-1.846,2.504,0.752,0.238,-0.004,-0.713
H19,-1.511,2.867,-0.996,-0.086,0.285,0.107
H20,1.436,0.667,0.732,1.601,-0.314,0.662